Calculated vibrations (isolated molecules, harmonic):

CC(C)c1ccc2ccc(C(C)(C)C)nc2c1, C16H21N:

Frequencies (harmonic, cm-1): 30, 36, 78, 92, 119, 183, 198, 205, 227, 237, 239, 260, 267, 292, 301, 331, 343, 356, 390, 394, 432, 463, 488, 490, 508, 563, 632, 652, 657, 709, 711, 792, 803, 821, 841, 860, 900, 914, 933, 949, 958, 963, 964, 973, 974, 978, 993, 1046, 1050, 1064, 1124, 1139, 1160, 1167, 1178, 1219, 1235, 1245, 1257, 1277, 1308, 1338, 1350, 1351, 1378, 1399, 1402, 1404, 1417, 1423, 1430, 1460, 1482, 1484, 1488, 1490, 1493, 1497, 1505, 1509, 1511, 1516, 1524, 1552, 1602, 1650, 1672, 3029, 3031, 3032, 3033, 3039, 3040, 3104, 3105, 3107, 3109, 3111, 3114, 3116, 3117, 3118, 3132, 3168, 3174, 3182, 3187, 3204
Zero-point energy: 9.023 eV
Entropy at 298.15 K (vibrations below 60 cm^-1 counted as 60): 534.5 J/(mol K)
Rotational constants (GHz): 1.121, 0.228, 0.206

CC(=O)O/C=C/[C@H](O)Br, C5H7BrO3:

Frequencies (harmonic, cm-1): 32, 52, 81, 105, 108, 201, 260, 286, 305, 376, 415, 492, 524, 595, 638, 672, 859, 914, 967, 1012, 1072, 1085, 1117, 1166, 1222, 1253, 1278, 1294, 1336, 1412, 1451, 1479, 1487, 1732, 1825, 3068, 3102, 3143, 3186, 3208, 3220, 3822
Zero-point energy: 3.215 eV
Entropy at 298.15 K (vibrations below 60 cm^-1 counted as 60): 436.8 J/(mol K)
Rotational constants (GHz): 2.767, 0.367, 0.349

CC(=O)O/C=C\[C@H](O)Br, C5H7BrO3:

Frequencies (harmonic, cm-1): 21, 35, 80, 98, 124, 199, 257, 298, 359, 391, 435, 477, 589, 616, 651, 695, 791, 923, 959, 995, 1042, 1072, 1120, 1129, 1218, 1249, 1260, 1293, 1373, 1411, 1465, 1480, 1487, 1727, 1829, 3068, 3128, 3143, 3186, 3219, 3246, 3830
Zero-point energy: 3.221 eV
Entropy at 298.15 K (vibrations below 60 cm^-1 counted as 60): 433.2 J/(mol K)
Rotational constants (GHz): 2.096, 0.484, 0.438

C1CC[C@]23C[C@H]2NCN[C@H]3NC1, C9H17N3:

Frequencies (harmonic, cm-1): 100, 122, 178, 190, 252, 298, 320, 338, 371, 406, 437, 468, 531, 555, 598, 684, 703, 752, 757, 807, 823, 854, 877, 905, 936, 946, 974, 998, 1003, 1021, 1047, 1058, 1079, 1103, 1122, 1124, 1143, 1176, 1189, 1218, 1223, 1235, 1268, 1284, 1303, 1324, 1352, 1360, 1368, 1372, 1385, 1399, 1403, 1417, 1429, 1470, 1481, 1484, 1487, 1490, 1498, 1504, 1509, 1512, 2905, 2944, 3020, 3031, 3044, 3050, 3057, 3073, 3084, 3093, 3116, 3124, 3132, 3213, 3491, 3513, 3537
Zero-point energy: 7.219 eV
Entropy at 298.15 K (vibrations below 60 cm^-1 counted as 60): 406.4 J/(mol K)
Rotational constants (GHz): 1.706, 0.821, 0.640

C1CC[C@]23C[C@H]2NCN[C@@H]3NC1, C9H17N3:

Frequencies (harmonic, cm-1): 88, 123, 228, 236, 259, 265, 311, 359, 386, 421, 468, 482, 488, 521, 600, 621, 704, 767, 786, 811, 830, 862, 869, 888, 915, 954, 968, 971, 1000, 1010, 1047, 1056, 1069, 1108, 1126, 1134, 1142, 1164, 1180, 1208, 1222, 1241, 1273, 1288, 1304, 1314, 1334, 1359, 1368, 1378, 1389, 1400, 1405, 1421, 1426, 1461, 1480, 1489, 1491, 1493, 1495, 1498, 1506, 1517, 2933, 2944, 3015, 3020, 3027, 3030, 3069, 3073, 3076, 3080, 3107, 3128, 3132, 3223, 3525, 3529, 3534
Zero-point energy: 7.217 eV
Entropy at 298.15 K (vibrations below 60 cm^-1 counted as 60): 404.4 J/(mol K)
Rotational constants (GHz): 1.687, 0.814, 0.628